## Computed reaction thermochemistry (isolated molecules, 298.15 K, ±0.6 kcal/mol)

{"reaction": "CS(=O)(=O)CC(O)C(Cl)O[N+](=O)[O-] + Cl ⇌ CS(=O)(=O)CC(O)CO[N+](=O)[O-] + ClCl", "heat_of_reaction_kcal_per_mol": 28.8}
{"reaction": "O=[N+]([O-])c1cc2c([nH]1)NCNC2 + O ⇌ c1cc2c([nH]1)NCNC2 + O[N+](=O)[O-]", "heat_of_reaction_kcal_per_mol": 33.5}
{"reaction": "N + N#CCCC(=O)O ⇌ N#CCCC(N)=O + O", "heat_of_reaction_kcal_per_mol": -1.3}
{"reaction": "CC(O)(O)CS(=O)(=O)NCO ⇌ CC(=O)CS(=O)(=O)NCO + O", "heat_of_reaction_kcal_per_mol": 8.3}
{"reaction": "C#CC(O)C(=O)OC=C + O ⇌ C#CC(O)C(=O)OCCO", "heat_of_reaction_kcal_per_mol": -10.1}
{"reaction": "CC + CC(=O)C1CCCS1 ⇌ CCC(=O)C1CCCS1 + C", "heat_of_reaction_kcal_per_mol": -3.0}
{"reaction": "C=C(O)CC + CC ⇌ C=C(O)CCC + C", "heat_of_reaction_kcal_per_mol": -2.7}
{"reaction": "CC(=O)Oc1cccc(CCC[N+](=O)[O-])c1 ⇌ CC(=O)Oc1cccc(C=CC[N+](=O)[O-])c1 + [H][H]", "heat_of_reaction_kcal_per_mol": 28.7}
{"reaction": "OB(O)c1nnc(Cl)o1 + Cl ⇌ OB(O)c1nnco1 + ClCl", "heat_of_reaction_kcal_per_mol": 18.6}
{"reaction": "CC(=O)NC1CCN(C2(Cl)CC2)C(=O)C1 + Cl ⇌ CC(=O)NC1CCN(C2CC2)C(=O)C1 + ClCl", "heat_of_reaction_kcal_per_mol": 31.1}
{"reaction": "CC#CC=CS(C)(=O)=O + O ⇌ CC#CCC(O)S(C)(=O)=O", "heat_of_reaction_kcal_per_mol": -10.2}
{"reaction": "C=CCC=NCC(O)OC ⇌ C=CCC=NCC=O + CO", "heat_of_reaction_kcal_per_mol": 15.1}